# Isomers (computed, isolated molecules, 298.15 K)

## C8H15NS (±0.2 kcal/mol)

isomer: relative enthalpy (kcal/mol)
- S[C@@H]1CC[C@@H]2CNC[C@H]2C1: 1.3
- S[C@@H]1CC[C@H]2CNC[C@@H]2C1: 0.2
- S[C@@H]1CC[C@H]2CNC[C@H]2C1: 0.1
- S[C@@H]1CC[C@@H]2CNC[C@@H]2C1: 0.0

## C10H10N10O3 (±0.3 kcal/mol)

- NNc1[nH]nnc1O[C@@](C#Cc1ncncn1)(/C=N\O)C(N)=O: 3.8
- NNc1[nH]nnc1O[C@@](C#Cc1ncncn1)(/C=N/O)C(N)=O: 0.0

## C8H8BrF3N2O (±0.7 kcal/mol)

- CNc1cc(Br)c(OC(F)(F)F)nc1C: 7.3
- CC[C@@H](Br)c1nccc(OC(F)(F)F)n1: 0.0

## C17H27N3O2 (±0.3 kcal/mol)

- C=C[C@@]1([C@H](Cc2ccccc2)OCN)CCCNC[C@H]1NO: 3.1
- C=C[C@@]1([C@@H](Cc2ccccc2)OCN)CCCNC[C@H]1NO: 2.7
- C=C[C@@]1([C@H](Cc2ccccc2)OCN)CCCNC[C@@H]1NO: 2.6
- C=C[C@@]1([C@@H](Cc2ccccc2)OCN)CCCNC[C@@H]1NO: 0.0

## C6H9NO3S (±0.2 kcal/mol)

- C=C(CO/C=C/SC)[N+](=O)[O-]: 0.0
- C=C(CO/C=C\SC)[N+](=O)[O-]: 0.0

## C8H6N2O2 (±0.5 kcal/mol)

- C#Cc1ncc(OC(C)=O)cn1: 68.5
- C#Cc1ccnc(OC(C)=O)n1: 60.5
- C#C[C@@H]1C(=O)NC(=O)[C@H]1CC#N: 49.5
- O=C(O)c1ccc2nc[nH]c2c1: 0.0

## C12H25BNO4P (±0.3 kcal/mol)

- C[C@@H](CP(C)C)OB(O)CO/C=C/[C@]1(N)C[C@H](O)C1: 0.7
- C[C@@H](CP(C)C)OB(O)CO/C=C/[C@]1(N)C[C@@H](O)C1: 0.1
- C[C@@H](CP(C)C)OB(O)CO/C=C\[C@]1(N)C[C@@H](O)C1: 0.0
- C[C@@H](CP(C)C)OB(O)CO/C=C\[C@]1(N)C[C@H](O)C1: 0.0

## C9H17NO (±0.2 kcal/mol)

- CC(C)(C)[C@@H]1CC[C@H](N)C1=O: 1.4
- CC(C)(C)[C@@H]1CC[C@@H](N)C1=O: 0.0